**Vibrations (computed, gas phase, harmonic)**

CC(C)(C)[C@H](O[C@H]1CC[C@H](S)CN1)n1ncnn1, C11H21N5OS:

Frequencies (harmonic, cm-1): 19, 42, 52, 60, 80, 102, 130, 147, 176, 208, 251, 258, 267, 274, 290, 302, 319, 326, 334, 367, 392, 400, 426, 457, 477, 541, 566, 603, 659, 714, 722, 737, 768, 799, 825, 848, 874, 897, 900, 923, 938, 953, 959, 965, 973, 990, 1022, 1043, 1053, 1054, 1062, 1076, 1104, 1113, 1159, 1164, 1179, 1190, 1202, 1219, 1233, 1265, 1270, 1274, 1304, 1314, 1320, 1334, 1350, 1355, 1362, 1379, 1391, 1400, 1401, 1409, 1420, 1431, 1437, 1484, 1486, 1492, 1493, 1496, 1497, 1508, 1509, 1511, 1514, 1530, 2698, 2997, 3027, 3030, 3033, 3034, 3039, 3045, 3063, 3078, 3102, 3105, 3106, 3109, 3116, 3118, 3119, 3125, 3143, 3292, 3548
Zero-point energy: 208.8 kcal/mol
Entropy at 298.15 K (vibrations below 60 cm^-1 counted as 60): 570.4 J/(mol K)
Rotational constants (GHz): 0.635, 0.254, 0.207

CC(C)(C)[C@H](O[C@H]1CC[C@@H](S)CN1)n1ncnn1, C11H21N5OS:

Frequencies (harmonic, cm-1): 22, 36, 46, 54, 63, 113, 119, 180, 191, 203, 211, 238, 253, 263, 264, 274, 291, 316, 326, 353, 382, 395, 414, 427, 469, 510, 544, 570, 654, 715, 727, 740, 784, 806, 828, 859, 868, 897, 908, 921, 953, 959, 964, 971, 977, 984, 1022, 1022, 1044, 1054, 1067, 1072, 1128, 1143, 1148, 1160, 1173, 1194, 1202, 1225, 1236, 1265, 1270, 1275, 1306, 1312, 1314, 1330, 1354, 1365, 1382, 1386, 1389, 1400, 1402, 1408, 1420, 1426, 1438, 1480, 1484, 1487, 1489, 1493, 1496, 1498, 1503, 1510, 1515, 1531, 2698, 3029, 3030, 3032, 3037, 3043, 3044, 3046, 3053, 3079, 3094, 3103, 3104, 3105, 3109, 3115, 3119, 3123, 3141, 3292, 3560
Zero-point energy: 208.5 kcal/mol
Entropy at 298.15 K (vibrations below 60 cm^-1 counted as 60): 577.2 J/(mol K)
Rotational constants (GHz): 0.693, 0.224, 0.196

C[C@H]1C(=O)NC(=O)[C@H]1S(C)(=O)=O, C6H9NO4S:

Frequencies (harmonic, cm-1): 40, 73, 144, 162, 166, 192, 247, 261, 268, 281, 350, 359, 409, 489, 503, 556, 600, 636, 656, 672, 727, 783, 789, 830, 926, 958, 980, 989, 1048, 1107, 1161, 1180, 1199, 1231, 1241, 1326, 1336, 1357, 1366, 1381, 1383, 1426, 1454, 1462, 1499, 1517, 1799, 1850, 3040, 3066, 3067, 3114, 3150, 3161, 3168, 3197, 3623
Zero-point energy: 100.0 kcal/mol
Entropy at 298.15 K (vibrations below 60 cm^-1 counted as 60): 443.0 J/(mol K)
Rotational constants (GHz): 1.289, 0.808, 0.590

CCO[C@H]1N(C)c2c(N)nc(NO)nc2[C@@]1(O)Cl, C9H14ClN5O3:

Frequencies (harmonic, cm-1): 38, 60, 74, 90, 99, 128, 147, 176, 188, 198, 215, 218, 244, 250, 256, 265, 299, 325, 348, 374, 404, 425, 449, 472, 489, 514, 532, 548, 570, 590, 644, 666, 684, 714, 743, 805, 818, 823, 845, 925, 958, 981, 1004, 1053, 1084, 1085, 1124, 1156, 1162, 1171, 1189, 1204, 1233, 1253, 1285, 1316, 1320, 1340, 1364, 1380, 1400, 1413, 1447, 1462, 1467, 1480, 1493, 1498, 1501, 1509, 1522, 1532, 1568, 1626, 1666, 1669, 2987, 3014, 3030, 3051, 3075, 3109, 3133, 3138, 3162, 3578, 3582, 3632, 3703, 3751
Zero-point energy: 158.0 kcal/mol
Entropy at 298.15 K (vibrations below 60 cm^-1 counted as 60): 564.3 J/(mol K)
Rotational constants (GHz): 0.774, 0.244, 0.207

N#C/C=C/[C@H]1CO1, C5H5NO:

Frequencies (harmonic, cm-1): 117, 128, 146, 248, 364, 509, 524, 620, 813, 840, 894, 964, 985, 1016, 1079, 1102, 1167, 1175, 1272, 1291, 1320, 1428, 1526, 1690, 2278, 3117, 3143, 3186, 3204, 3220
Zero-point energy: 56.3 kcal/mol
Entropy at 298.15 K (vibrations below 60 cm^-1 counted as 60): 340.8 J/(mol K)
Rotational constants (GHz): 11.467, 1.229, 1.196

N#C/C=C\[C@H]1CO1, C5H5NO:

Frequencies (harmonic, cm-1): 70, 115, 216, 300, 378, 405, 589, 676, 765, 847, 855, 934, 960, 990, 1096, 1142, 1162, 1176, 1248, 1281, 1364, 1456, 1528, 1678, 2276, 3114, 3162, 3187, 3213, 3217
Zero-point energy: 56.3 kcal/mol
Entropy at 298.15 K (vibrations below 60 cm^-1 counted as 60): 342.7 J/(mol K)
Rotational constants (GHz): 7.093, 1.469, 1.324